Computed reaction energies (gas phase, 298.15 K, ±3 kJ/mol)

reaction: type; heat of reaction (kJ/mol); Gibbs energy of reaction (kJ/mol); log10 K
- NC1CC(C(=O)O)CO1 + CN → CNC(=O)C1COC(N)C1 + O: condensation of the acid with methylamine; -32; -27; 4.8
- NC1CC(C=O)CO1 + C#N → N#CC(O)C1COC(N)C1: addition of hydrogen cyanide to the carbonyl group; -59; -11; 1.9
- NC1CC(Cc2ccccc2)CO1 + ClCl → NC1OCC(Cc2ccccc2)C1Cl + Cl: chlorination of a saturated carbon; -125; -122; 21.4
- NC1CC(O)CO1 → NC1CC=CO1 + O: loss of water; 33; -18; 3.1
- NC1CC(S)CO1 + ClCl → NC1CC(S)(Cl)CO1 + Cl: chlorination of a saturated carbon; -122; -120; 21.0
- NC1CC([N+](=O)[O-])CO1 + ClCl → NC1CC(Cl)([N+](=O)[O-])CO1 + Cl: chlorination of a saturated carbon; -106; -102; 17.8
- NC1CCOC1 + ClCl → NC1CCOC1Cl + Cl: chlorination of a saturated carbon; -151; -148; 25.9
- NC1COC(C(F)(F)F)C1 + C → CC1CC(N)CO1 + FC(F)F: exchange of groups with methane; 27; 20; -3.4
- NC1COC(Cc2ccccc2)C1 + ClCl → NC1(Cl)COC(Cc2ccccc2)C1 + Cl: chlorination of a saturated carbon; -145; -143; 25.0
- NC1COC(F)C1 + ClCl → NC1COC(F)C1Cl + Cl: chlorination of a saturated carbon; -122; -118; 20.7
- NC1COC(N)C1 + ClCl → NC1COC(N)C1Cl + Cl: chlorination of a saturated carbon; -124; -121; 21.2
- NC1COC(N[N+](=O)[O-])C1 + ClCl → NC1COC(Cl)(N[N+](=O)[O-])C1 + Cl: chlorination of a saturated carbon; -113; -109; 19.1